**Conformers, computed (isolated molecules, atoms numbered as in the SMILES, hydrogens last, ±0.004 eV)**

**COCOc1cccc(C(C)C)c1**

conformer: shape | relative energy (eV)
1: C1-O2-C3-O4 64°; O2-C3-O4-C5 74°; C3-O4-C5-C6 168°; C8-C9-C10-C11 116° | 0.000
2: C1-O2-C3-O4 64°; O2-C3-O4-C5 74°; C3-O4-C5-C6 -12°; C8-C9-C10-C11 119° | 0.010
3: C1-O2-C3-O4 64°; O2-C3-O4-C5 74°; C3-O4-C5-C6 -12°; C8-C9-C10-C11 -62° | 0.010
4: C1-O2-C3-O4 -63°; O2-C3-O4-C5 -75°; C3-O4-C5-C6 -167°; C8-C9-C10-C11 62° | 0.013

**COCOc1cccc(C=O)c1**

1: C1-O2-C3-O4 65°; O2-C3-O4-C5 71°; C3-O4-C5-C6 173°; C8-C9-C10-O11 -179° | 0.000
2: C1-O2-C3-O4 65°; O2-C3-O4-C5 73°; C3-O4-C5-C6 -10°; C8-C9-C10-O11 1° | 0.012
3: C1-O2-C3-O4 -69°; O2-C3-O4-C5 178°; C3-O4-C5-C6 -177°; C8-C9-C10-O11 -180° | 0.081
4: C1-O2-C3-O4 -179°; O2-C3-O4-C5 75°; C3-O4-C5-C6 173°; C8-C9-C10-O11 -180° | 0.116

**COCOc1cccc(Cc2ccccc2)c1**

1: C1-O2-C3-O4 -65°; O2-C3-O4-C5 -73°; C3-O4-C5-C6 -171°; C8-C9-C10-C11 124°; C9-C10-C11-C12 114° | 0.000
2: C1-O2-C3-O4 -63°; O2-C3-O4-C5 -74°; C3-O4-C5-C6 -168°; C8-C9-C10-C11 114°; C9-C10-C11-C12 109° | 0.002
3: C1-O2-C3-O4 64°; O2-C3-O4-C5 75°; C3-O4-C5-C6 -15°; C8-C9-C10-C11 -56°; C9-C10-C11-C12 118° | 0.014
4: C1-O2-C3-O4 64°; O2-C3-O4-C5 72°; C3-O4-C5-C6 172°; C8-C9-C10-C11 61°; C9-C10-C11-C12 -126° | 0.016
5: C1-O2-C3-O4 64°; O2-C3-O4-C5 73°; C3-O4-C5-C6 172°; C8-C9-C10-C11 74°; C9-C10-C11-C12 71° | 0.016

**COCOc1cccc(Cl)c1**

1: C1-O2-C3-O4 64°; O2-C3-O4-C5 72°; C3-O4-C5-C6 171° | 0.000
2: C1-O2-C3-O4 -65°; O2-C3-O4-C5 -74°; C3-O4-C5-C6 11° | 0.001
3: C1-O2-C3-O4 69°; O2-C3-O4-C5 -179°; C3-O4-C5-C6 177° | 0.100
4: C1-O2-C3-O4 -68°; O2-C3-O4-C5 178°; C3-O4-C5-C6 4° | 0.105
5: C1-O2-C3-O4 176°; O2-C3-O4-C5 77°; C3-O4-C5-C6 167° | 0.134

**COCOc1cccc(N(C)C)c1**

1: C1-O2-C3-O4 63°; O2-C3-O4-C5 75°; C3-O4-C5-C6 166°; C8-C9-N10-C11 162° | 0.000
2: C1-O2-C3-O4 -64°; O2-C3-O4-C5 -75°; C3-O4-C5-C6 12°; C8-C9-N10-C11 -20° | 0.002
3: C1-O2-C3-O4 63°; O2-C3-O4-C5 74°; C3-O4-C5-C6 -12°; C8-C9-N10-C11 -164° | 0.003
4: C1-O2-C3-O4 -69°; O2-C3-O4-C5 175°; C3-O4-C5-C6 6°; C8-C9-N10-C11 -20° | 0.093

**COCOc1cccc(N)c1**

1: C1-O2-C3-O4 -64°; O2-C3-O4-C5 -75°; C3-O4-C5-C6 -168°; C8-C9-N10-H20 -26° | 0.000
2: C1-O2-C3-O4 64°; O2-C3-O4-C5 75°; C3-O4-C5-C6 -12°; C8-C9-N10-H20 -156° | 0.003
3: C1-O2-C3-O4 68°; O2-C3-O4-C5 -177°; C3-O4-C5-C6 -5°; C8-C9-N10-H20 -157° | 0.092
4: C1-O2-C3-O4 -68°; O2-C3-O4-C5 178°; C3-O4-C5-C6 -176°; C8-C9-N10-H20 -154° | 0.105